# Deprotonation enthalpies (computed, isolated molecules, 298.15 K, ±0.02 eV)

## C=CC(CC#N)NC=CCO

ion formed	atom	deprotonation enthalpy (eV)
C=CC(CC#N)[N-]C=CCO	N	15.104
C=CC(CC#N)NC=CC[O-]	O	15.441
C=CC([CH-]C#N)NC=CCO	C	15.596

## C=CC(CC#N)NC=CS

ion formed	atom	deprotonation enthalpy (eV)
C=CC(CC#N)NC=C[S-]	S	14.570
C=CC(CC#N)[N-]C=CS	N	15.194
C=CC([CH-]C#N)NC=CS	C	15.601

## C=CC(CC(=O)O)NC=Cc1ccc(Cl)cc1

ion formed	atom	deprotonation enthalpy (eV)
C=CC(CC(=O)[O-])NC=Cc1ccc(Cl)cc1	O	14.234
C=CC(CC(=O)O)[N-]C=Cc1ccc(Cl)cc1	N	14.434
C=CC([CH-]C(=O)O)NC=Cc1ccc(Cl)cc1	C	15.160